# Calculated conformers (gas phase, atoms numbered as in the SMILES, hydrogens last, machine-learned potential, ±0.004 eV)

## C=C[C@H]1C[C@]2(S(=O)(=O)N[C@@H]3C[C@H](O)SS3)CSN[C@H]2N1

{"conformer": "1", "shape": "C1-C2-C3-C4 31°; C4-C5-S6-O7 -67°; C5-S6-N9-C10 161°; S6-N9-C10-C11 -93°; C11-C12-O13-H32 -53°; hydrogen bond O13-H···N20 1.95 Å; hydrogen bond N18-H···O8 2.21 Å", "relative_energy_ev": 0.000}
{"conformer": "2", "shape": "C1-C2-C3-C4 118°; C4-C5-S6-O7 41°; C5-S6-N9-C10 -101°; S6-N9-C10-C11 -116°; C11-C12-O13-H32 -175°; hydrogen bond N18-H···O8 2.24 Å; hydrogen bond N20-H···O7 2.30 Å", "relative_energy_ev": 0.144}
{"conformer": "3", "shape": "C1-C2-C3-C4 119°; C4-C5-S6-O7 143°; C5-S6-N9-C10 -102°; S6-N9-C10-C11 -92°; C11-C12-O13-H32 165°; hydrogen bond N18-H···O7 1.97 Å", "relative_energy_ev": 0.184}
{"conformer": "4", "shape": "C1-C2-C3-C4 -137°; C4-C5-S6-O7 156°; C5-S6-N9-C10 113°; S6-N9-C10-C11 -171°; C11-C12-O13-H32 169°; hydrogen bond N18-H···O7 2.05 Å", "relative_energy_ev": 0.199}
{"conformer": "5", "shape": "C1-C2-C3-C4 -8°; C4-C5-S6-O7 -27°; C5-S6-N9-C10 162°; S6-N9-C10-C11 -85°; C11-C12-O13-H32 -49°; hydrogen bond N18-H···O8 2.20 Å; hydrogen bond N20-H···O8 2.20 Å", "relative_energy_ev": 0.395}

## C=C[C@H]1C[C@]2(S(C)(=O)=O)CCC[C@H]2N1

{"conformer": "1", "shape": "C1-C2-C3-C4 118°; C4-C5-S6-C7 -63°; hydrogen bond N14-H···O9 2.26 Å", "relative_energy_ev": 0.000}
{"conformer": "2", "shape": "C1-C2-C3-C4 -121°; C4-C5-S6-C7 60°", "relative_energy_ev": 0.040}
{"conformer": "3", "shape": "C1-C2-C3-C4 117°; C4-C5-S6-C7 59°", "relative_energy_ev": 0.061}
{"conformer": "4", "shape": "C1-C2-C3-C4 -131°; C4-C5-S6-C7 -62°; hydrogen bond N14-H···O8 2.19 Å", "relative_energy_ev": 0.069}
{"conformer": "5", "shape": "C1-C2-C3-C4 120°; C4-C5-S6-C7 -172°; hydrogen bond N14-H···O9 2.18 Å", "relative_energy_ev": 0.095}

## C=C[C@H]1C[C@H]2[C@H](CC[C@H]2[N+](=O)[O-])S1

{"conformer": "1", "shape": "C1-C2-C3-C4 126°; C8-C9-N10-O11 26°", "relative_energy_ev": 0.000}
{"conformer": "2", "shape": "C1-C2-C3-C4 -119°; C8-C9-N10-O11 -169°", "relative_energy_ev": 0.050}
{"conformer": "3", "shape": "C1-C2-C3-C4 7°; C8-C9-N10-O11 10°", "relative_energy_ev": 0.056}
{"conformer": "4", "shape": "C1-C2-C3-C4 124°; C8-C9-N10-O11 -146°", "relative_energy_ev": 0.061}
{"conformer": "5", "shape": "C1-C2-C3-C4 -113°; C8-C9-N10-O11 26°", "relative_energy_ev": 0.066}

## C=C[C@H]1C[C@H]2[C@@H](N)N[C@@H](C(=C)O)O[C@]2(C)N1

{"conformer": "1", "shape": "C1-C2-C3-C4 123°; C5-C6-N7-H25 -58°; N8-C9-C10-C11 -24°; C9-C10-O12-H31 -21°; hydrogen bond O12-H···O13 1.95 Å", "relative_energy_ev": 0.000}
{"conformer": "2", "shape": "C1-C2-C3-C4 -126°; C5-C6-N7-H25 -177°; N8-C9-C10-C11 -96°; C9-C10-O12-H31 29°; hydrogen bond O12-H···O13 2.01 Å", "relative_energy_ev": 0.055}
{"conformer": "3", "shape": "C1-C2-C3-C4 -115°; C5-C6-N7-H25 61°; N8-C9-C10-C11 132°; C9-C10-O12-H31 22°; hydrogen bond O12-H···N8 2.16 Å", "relative_energy_ev": 0.062}
{"conformer": "4", "shape": "C1-C2-C3-C4 111°; C5-C6-N7-H25 -54°; N8-C9-C10-C11 132°; C9-C10-O12-H31 23°; hydrogen bond O12-H···N8 2.16 Å", "relative_energy_ev": 0.063}
{"conformer": "5", "shape": "C1-C2-C3-C4 9°; C5-C6-N7-H25 -175°; N8-C9-C10-C11 -23°; C9-C10-O12-H31 -21°; hydrogen bond O12-H···O13 1.95 Å", "relative_energy_ev": 0.063}

## C=C[C@H]1C[C@H]2[C@H]1NCO[C@@H]2C(C)(C)C

{"conformer": "1", "shape": "C1-C2-C3-C4 128°; O9-C10-C11-C12 -180°; C4 on C5 equatorial; C3 on C6 equatorial; C11 on C10 equatorial", "relative_energy_ev": 0.000}
{"conformer": "2", "shape": "C1-C2-C3-C4 128°; O9-C10-C11-C12 -180°", "relative_energy_ev": 0.008}
{"conformer": "3", "shape": "C1-C2-C3-C4 -104°; O9-C10-C11-C12 -59°; C4 on C5 equatorial; C3 on C6 equatorial; C11 on C10 equatorial", "relative_energy_ev": 0.031}

## C=C[C@H]1C[C@H]2[C@@H]1NCO[C@H]2C(C)(C)C

{"conformer": "1", "shape": "C1-C2-C3-C4 132°; O9-C10-C11-C12 58°; C4 on C5 axial; C3 on C6 axial; C11 on C10 equatorial", "relative_energy_ev": 0.000}
{"conformer": "2", "shape": "C1-C2-C3-C4 -105°; O9-C10-C11-C12 -62°; C4 on C5 axial; C3 on C6 axial; C11 on C10 equatorial", "relative_energy_ev": 0.016}
{"conformer": "3", "shape": "C1-C2-C3-C4 133°; O9-C10-C11-C12 58°; C4 on C5 axial; C3 on C6 axial; C11 on C10 equatorial", "relative_energy_ev": 0.112}
{"conformer": "4", "shape": "C1-C2-C3-C4 133°; O9-C10-C11-C12 -175°", "relative_energy_ev": 0.160}